Enthalpies of isomers (calculated, gas phase, 298.15 K, ±0.9 kJ/mol)

C7H13NO4S

| isomer | ΔH relative to the lowest isomer listed (kJ/mol) |
| --- | --- |
| NS(=O)(=O)[C@@H]1CCCC[C@@H]1C(=O)O | 7.1 |
| NS(=O)(=O)[C@@H]1CCCC[C@H]1C(=O)O | 0.0 |

C5H7BrO3

| isomer | ΔH relative to the lowest isomer listed (kJ/mol) |
| --- | --- |
| O=C1O[C@@H](Br)C[C@H]1CO | 8.7 |
| O=C1O[C@@H](Br)C[C@@H]1CO | 0.0 |

C10H11NO

| isomer | ΔH relative to the lowest isomer listed (kJ/mol) |
| --- | --- |
| C=CC/N=C\Oc1ccccc1 | 4.4 |
| C=CC/N=C/Oc1ccccc1 | 0.0 |